Enthalpies of homolysis of O=C(NC(=O)c1nnon1)Nc1ccccc1Sc1ccccc1 (calculated, gas phase, 298.15 K, ±3 kJ/mol)

bond,radicals formed,enthalpy of homolysis (kJ/mol)
C-N,[NH]C(=O)NC(=O)c1nnon1 + [c]1ccccc1Sc1ccccc1,497
N-H,O=C([N]C(=O)c1nnon1)Nc1ccccc1Sc1ccccc1 + hydrogen atom ([H]),478
C-H,O=C(NC(=O)c1nnon1)Nc1ccc[c]c1Sc1ccccc1 + hydrogen atom ([H]),475
C-H,O=C(NC(=O)c1nnon1)Nc1ccccc1Sc1[c]cccc1 + hydrogen atom ([H]),475
C-H,O=C(NC(=O)c1nnon1)Nc1[c]cccc1Sc1ccccc1 + hydrogen atom ([H]),475
C-H,O=C(NC(=O)c1nnon1)Nc1ccccc1Sc1cc[c]cc1 + hydrogen atom ([H]),474
C-H,O=C(NC(=O)c1nnon1)Nc1cc[c]cc1Sc1ccccc1 + hydrogen atom ([H]),473
C-H,O=C(NC(=O)c1nnon1)Nc1c[c]ccc1Sc1ccccc1 + hydrogen atom ([H]),473
C-H,O=C(NC(=O)c1nnon1)Nc1ccccc1Sc1c[c]ccc1 + hydrogen atom ([H]),471
C-C,O=[C]NC(=O)Nc1ccccc1Sc1ccccc1 + [c]1nnon1,452
C-N,O=[C]Nc1ccccc1Sc1ccccc1 + [NH]C(=O)c1nnon1,445
C-N,[NH]C(=O)Nc1ccccc1Sc1ccccc1 + O=[C]c1nnon1,436
N-H,O=C([N]c1ccccc1Sc1ccccc1)NC(=O)c1nnon1 + hydrogen atom ([H]),423
C-N,O=[C]NC(=O)c1nnon1 + [NH]c1ccccc1Sc1ccccc1,388
C-S,O=C(NC(=O)c1nnon1)Nc1[c]cccc1 + [S]c1ccccc1,353
C-S,O=C(NC(=O)c1nnon1)Nc1ccccc1[S] + phenyl radical ([c]1ccccc1),338